# Calculated conformers (gas phase, atoms numbered as in the SMILES, hydrogens last, machine-learned potential, ±0.1 kcal/mol)

## CO[C@H](c1n[nH]c(F)n1)C(C)(C)CO

| conformer | shape | energy above the lowest (kcal/mol) |
| --- | --- | --- |
| 1 | C1-O2-C3-C4 -65°; O2-C3-C4-N5 126°; O2-C3-C10-C11 174°; C3-C10-C13-O14 74°; C10-C13-O14-H28 -69°; hydrogen bond O14-H···N9 1.98 Å | 0.00 |
| 2 | C1-O2-C3-C4 -67°; O2-C3-C4-N5 -40°; O2-C3-C10-C11 175°; C3-C10-C13-O14 -71°; C10-C13-O14-H28 53°; hydrogen bond O14-H···O2 1.99 Å | 0.86 |
| 3 | C1-O2-C3-C4 -65°; O2-C3-C4-N5 125°; O2-C3-C10-C11 178°; C3-C10-C13-O14 -60°; C10-C13-O14-H28 172° | 1.73 |
| 4 | C1-O2-C3-C4 -65°; O2-C3-C4-N5 -29°; O2-C3-C10-C11 75°; C3-C10-C13-O14 -49°; C10-C13-O14-H28 80° | 2.06 |
| 5 | C1-O2-C3-C4 -63°; O2-C3-C4-N5 129°; O2-C3-C10-C11 59°; C3-C10-C13-O14 -176°; C10-C13-O14-H28 71° | 3.05 |

## CNC[C@](C)(SC)c1onnc1S

| conformer | shape | energy above the lowest (kcal/mol) |
| --- | --- | --- |
| 1 | C1-N2-C3-C4 -177°; N2-C3-C4-C5 163°; C3-C4-S6-C7 -94°; C3-C4-C8-O9 -167°; N11-C12-S13-H26 -155° | 0.00 |
| 2 | C1-N2-C3-C4 170°; N2-C3-C4-C5 -68°; C3-C4-S6-C7 -176°; C3-C4-C8-O9 -130°; N11-C12-S13-H26 -139° | 0.76 |
| 3 | C1-N2-C3-C4 164°; N2-C3-C4-C5 -61°; C3-C4-S6-C7 -74°; C3-C4-C8-O9 5°; N11-C12-S13-H26 144° | 0.80 |
| 4 | C1-N2-C3-C4 169°; N2-C3-C4-C5 173°; C3-C4-S6-C7 -168°; C3-C4-C8-O9 -108°; N11-C12-S13-H26 147° | 1.38 |
| 5 | C1-N2-C3-C4 177°; N2-C3-C4-C5 -176°; C3-C4-S6-C7 179°; C3-C4-C8-O9 -85°; N11-C12-S13-H26 -3° | 1.53 |

## CN[C@]1(C(=O)OC)N[C@H](C(F)(F)F)CC[C@H]1F

| conformer | shape | energy above the lowest (kcal/mol) |
| --- | --- | --- |
| 1 | C1-N2-C3-C4 61°; N2-C3-C4-O5 -125°; C3-C4-O6-C7 -180°; N8-C9-C10-F11 56°; hydrogen bond N8-H···O5 2.12 Å | 0.00 |
| 2 | C1-N2-C3-C4 60°; N2-C3-C4-O5 -136°; C3-C4-O6-C7 -180°; N8-C9-C10-F11 56°; N2 on C3 equatorial; C4 on C3 axial; C10 on C9 equatorial; F17 on C16 equatorial | 1.36 |
| 3 | C1-N2-C3-C4 -66°; N2-C3-C4-O5 158°; C3-C4-O6-C7 -174°; N8-C9-C10-F11 -64°; N2 on C3 equatorial; C4 on C3 axial; C10 on C9 equatorial; F17 on C16 equatorial | 2.17 |
| 4 | C1-N2-C3-C4 -75°; N2-C3-C4-O5 -96°; C3-C4-O6-C7 -177°; N8-C9-C10-F11 -65°; N2 on C3 equatorial; C4 on C3 axial; C10 on C9 equatorial; F17 on C16 equatorial | 2.66 |